Electron affinities of radicals (calculated, gas phase, 298.15 K, ±0.5 kcal/mol)

radical: anion | electron affinity (kcal/mol)
- CCc1cc([S])oc1NC(C)=O: CCc1cc([S-])oc1NC(C)=O | 55.0
- CCc1cc(S)oc1[N]C(C)=O: CCc1cc(S)oc1[N-]C(C)=O | 55.8
- [CH2]C(=O)Nc1oc(S)cc1CC: [CH2-]C(=O)Nc1oc(S)cc1CC | 48.6
- [CH2]C(=O)C1COC(S)C1: [CH2-]C(=O)C1COC(S)C1 | 52.2
- CC(=O)[C]1COC(S)C1: CC(=O)[C-]1COC(S)C1 | 45.2
- CC(=O)C1COC([S])C1: CC(=O)C1COC([S-])C1 | 58.3
- [NH]C(=O)CNC(=O)c1cccc(C(N)=O)c1: [NH-]C(=O)CNC(=O)c1cccc(C(N)=O)c1 | 84.4
- NC(=O)[CH]NC(=O)c1cccc(C(N)=O)c1: NC(=O)[CH-]NC(=O)c1cccc(C(N)=O)c1 | 47.0
- NC(=O)C[N]C(=O)c1cccc(C(N)=O)c1: NC(=O)C[N-]C(=O)c1cccc(C(N)=O)c1 | 85.6
- [NH]C(=O)c1cccc(C(=O)NCC(N)=O)c1: [NH-]C(=O)c1cccc(C(=O)NCC(N)=O)c1 | 80.5
- CC(C)C1=N[N]C(Cl)=C1: CC(C)c1cc(Cl)[n-]n1 | 71.6
- C=C[CH]C(=O)SC: C=C[CH-]C(=O)SC | 46.6
- CC([S])=C=O: CC([S-])=C=O | 42.4
- Cc1ccc(-c2cc(C[O])no2)cc1: Cc1ccc(-c2cc(C[O-])no2)cc1 | 54.2
- COCOC(=O)[C](C)N: COCOC(=O)[C-](C)N | 23.8
- COCOC(=O)C(C)[NH]: COCOC(=O)C(C)[NH-] | 33.6